# Tautomers, calculated (gas phase, 298.15 K, ±0.5 kcal/mol)

tautomer A,tautomer B,ΔH (A to B) (kcal/mol),ΔG (A to B) (kcal/mol)
C=C(O)C=CC(CC)C1CC1,CCC(=CCC(C)=O)C1CC1,-10.0,-11.1
CCC(C=CC(C)=O)C1CC1,CCC(=CCC(C)=O)C1CC1,1.4,1.1
CCC(=CC=C(C)O)C1CC1,CCC(=CCC(C)=O)C1CC1,-5.5,-5.9
C=C(O)CC=C(CC)C1CC1,CCC(=CCC(C)=O)C1CC1,-11.8,-12.4
COC(O)=CC(=S)C=O,COC(=O)CC(=S)C=O,-2.7,-3.9
COC(=O)C=C(S)C=O,COC(=O)CC(=S)C=O,6.1,5.4
C=Cc1ccc2c(c1)NCC2=O,C=Cc1ccc2c(O)c[nH]c2c1,3.3,2.3
C=Cc1ccc2c(c1)=NCC=2O,C=Cc1ccc2c(O)c[nH]c2c1,-20.0,-21.0
C#Cc1cccc(C(=C)O)n1,C#Cc1cccc(C(C)=O)n1,-8.2,-9.0
C=C(O)OC1CCCC1c1ccccc1,CC(=O)OC1CCCC1c1ccccc1,-24.9,-25.3